Tautomers, calculated (gas phase, 298.15 K, from a machine-learned potential, ±0.4 kcal/mol)

tautomer A	tautomer B	ΔH (A to B) (kcal/mol)	ΔG (A to B) (kcal/mol)	B at equilibrium (%)
CCCC(=NO)B(O)O	CCCC(N=O)B(O)O	18.9	18.7	<1
CN(C)CC(Cl)=NO	CN(C)CC(Cl)N=O	18.0	17.5	<1
COC(=O)CC=NO	COC(O)=CC=NO	15.0	15.8	<1
COC(=O)CC=NO	COC(=O)CCN=O	14.2	14.6	<1
COC(=O)CC=NO	COC(O)=CCN=O	38.9	40.2	<1
COC(=O)CC=NO	COC(=O)C=CNO	7.0	7.7	<1
COC(CN(C)C)=NO	COC(CN(C)C)N=O	21.7	20.8	<1
COCC(C)=NO	COCC(C)N=O	17.1	17.1	<1
COCC(CCF)=NO	COCC(CCF)N=O	17.4	16.9	<1
COCCC(=NO)SC	COCCC(N=O)SC	17.0	17.0	<1
CSCC(Br)=NO	CSCC(Br)N=O	17.9	17.4	<1